Conformers, computed (isolated molecules, atoms numbered as in the SMILES, hydrogens last, machine-learned potential, ±0.4 kJ/mol)

**C/N=C/c1ccc(N)cc1**

conformer,shape,ΔE (kJ/mol)
1,N2-C3-C4-C5 0°; C6-C7-N8-H17 -158°,0.00
2,N2-C3-C4-C5 -180°; C6-C7-N8-H17 26°,8.08

**COC(=O)/C=N\CCN**

conformer,shape,ΔE (kJ/mol)
1,C1-O2-C3-O4 0°; O2-C3-C5-N6 177°; C5-N6-C7-C8 -180°; N6-C7-C8-N9 63°; C7-C8-N9-H18 -62°,0.00
2,C1-O2-C3-O4 1°; O2-C3-C5-N6 157°; C5-N6-C7-C8 105°; N6-C7-C8-N9 -64°; C7-C8-N9-H18 -48°,0.52
3,C1-O2-C3-O4 -3°; O2-C3-C5-N6 -142°; C5-N6-C7-C8 111°; N6-C7-C8-N9 -64°; C7-C8-N9-H18 74°,3.79
4,C1-O2-C3-O4 1°; O2-C3-C5-N6 159°; C5-N6-C7-C8 93°; N6-C7-C8-N9 177°; C7-C8-N9-H18 59°,4.31
5,C1-O2-C3-O4 0°; O2-C3-C5-N6 158°; C5-N6-C7-C8 107°; N6-C7-C8-N9 61°; C7-C8-N9-H18 -53°,5.24

**COC(=O)/C=N\CN**

conformer,shape,ΔE (kJ/mol)
1,C1-O2-C3-O4 0°; O2-C3-C5-N6 -179°; C5-N6-C7-N8 -180°; N6-C7-N8-H15 59°,0.00
2,C1-O2-C3-O4 0°; O2-C3-C5-N6 157°; C5-N6-C7-N8 87°; N6-C7-N8-H15 53°,1.93
3,C1-O2-C3-O4 -2°; O2-C3-C5-N6 -49°; C5-N6-C7-N8 98°; N6-C7-N8-H15 56°,7.68

**COC(=O)/C=N\COC(F)(F)F**

conformer,shape,ΔE (kJ/mol)
1,C1-O2-C3-O4 0°; O2-C3-C5-N6 -179°; C5-N6-C7-O8 -180°; N6-C7-O8-C9 -93°; C7-O8-C9-F10 174°,0.00
2,C1-O2-C3-O4 0°; O2-C3-C5-N6 -179°; C5-N6-C7-O8 180°; N6-C7-O8-C9 -173°; C7-O8-C9-F10 62°,1.44
3,C1-O2-C3-O4 5°; O2-C3-C5-N6 55°; C5-N6-C7-O8 38°; N6-C7-O8-C9 -168°; C7-O8-C9-F10 -58°,13.96
4,C1-O2-C3-O4 4°; O2-C3-C5-N6 128°; C5-N6-C7-O8 -41°; N6-C7-O8-C9 170°; C7-O8-C9-F10 -179°,14.82

**COC(=O)/C=N/C[S@@](C)=O**

conformer,shape,ΔE (kJ/mol)
1,C1-O2-C3-O4 0°; O2-C3-C5-N6 -13°; C5-N6-C7-S8 -83°; N6-C7-S8-C9 -57°,0.00
2,C1-O2-C3-O4 -1°; O2-C3-C5-N6 173°; C5-N6-C7-S8 -82°; N6-C7-S8-C9 -56°,0.90
3,C1-O2-C3-O4 0°; O2-C3-C5-N6 4°; C5-N6-C7-S8 110°; N6-C7-S8-C9 63°,7.48
4,C1-O2-C3-O4 0°; O2-C3-C5-N6 8°; C5-N6-C7-S8 93°; N6-C7-S8-C9 -179°,8.44

**COC(=O)/C=N\C[S@@](C)=O**

conformer,shape,ΔE (kJ/mol)
1,C1-O2-C3-O4 8°; O2-C3-C5-N6 153°; C5-N6-C7-S8 -76°; N6-C7-S8-C9 -61°,0.00
2,C1-O2-C3-O4 -7°; O2-C3-C5-N6 -153°; C5-N6-C7-S8 79°; N6-C7-S8-C9 -162°,7.71
3,C1-O2-C3-O4 0°; O2-C3-C5-N6 180°; C5-N6-C7-S8 178°; N6-C7-S8-C9 65°,14.37
4,C1-O2-C3-O4 9°; O2-C3-C5-N6 34°; C5-N6-C7-S8 80°; N6-C7-S8-C9 -175°,16.15